Electron affinities of radicals (calculated, gas phase, 298.15 K, machine-learned potential, ±2 kJ/mol):

| radical | anion | electron affinity (kJ/mol) |
| --- | --- | --- |
| [CH2]C(=O)Oc1cccc(C(=O)O)n1 | [CH2-]C(=O)Oc1cccc(C(=O)O)n1 | 267.9 |
| CC(=O)Oc1cccc(C([O])=O)n1 | CC(=O)Oc1cccc(C(=O)[O-])n1 | 370.0 |
| [CH2]C(=O)Oc1cccc(C(C)(C)C)n1 | [CH2-]C(=O)Oc1cccc(C(C)(C)C)n1 | 221.4 |